**Bond lengths and angles (computed, gas phase, atoms numbered as in the SMILES, hydrogens last)**

C=C(NC(C)=O)n1nc(O)nc1OC(=O)c1nc(N)c(Cl)s1:

bond	length (Å)
C1=C2	1.335
C2-N3	1.391
N3-C4	1.374
C4-C5	1.508
C4=O6	1.213
C2-N7	1.420
N7:N8	1.375
N8:C9	1.314
C9-O10	1.333
C9:N11	1.357
N11:C12	1.310
C12-O13	1.351
O13-C14	1.372
C14=O15	1.196
C14-C16	1.468
C16:N17	1.309
N17:C18	1.359
C18-N19	1.375
C18:C20	1.378
C20-Cl21	1.704
C20:S22	1.711
C12:N7	1.341
S22:C16	1.713

angle	value (degrees)
C1-C2-N3	128.4
C1-C2-N7	121.8
N3-C2-N7	109.8
C2-N3-C4	126.3
N3-C4-C5	113.6
N3-C4-O6	123.3
C5-C4-O6	123.1
C2-N7-N8	120.5
C2-N7-C12	130.9
N8-N7-C12	108.4
N7-N8-C9	101.6
N8-C9-O10	121.1
N8-C9-N11	116.5
O10-C9-N11	122.5

C#C[C@@H]1CS[C@@H](OC)[C@H](N(C)C)C1:

bond	length (Å)
C1#C2	1.206
C2-C3	1.464
C3-C4	1.529
C4-S5	1.801
S5-C6	1.836
C6-O7	1.395
O7-C8	1.417
C6-C9	1.529
C9-N10	1.461
N10-C11	1.454
N10-C12	1.450
C9-C13	1.531
C13-C3	1.533

angle	value (degrees)
C1-C2-C3	178.0
C2-C3-C4	109.7
C2-C3-C13	110.2
C4-C3-C13	111.5
C3-C4-S5	111.3
C4-S5-C6	96.9
S5-C6-O7	109.1
S5-C6-C9	110.8
O7-C6-C9	109.5
C6-O7-C8	113.3
C6-C9-N10	114.8
C6-C9-C13	110.5
N10-C9-C13	108.7
C9-N10-C11	114.6